Computed bond dissociation enthalpies (isolated molecules, 298.15 K, from a machine-learned potential, ±0.6 kcal/mol):

O=C(O)c1cc2ccc(-c3ccccc3)cc2o1

| bond | radicals formed | bond dissociation enthalpy (kcal/mol) |
| --- | --- | --- |
| C-H | O=C(O)c1[c]c2ccc(-c3ccccc3)cc2o1 + [H] (hydrogen atom) | 120.9 |
| C-C | O=C(O)c1cc2cc[c]cc2o1 + [c]1ccccc1 (phenyl radical) | 118.4 |
| C-H | O=C(O)c1cc2ccc(-c3ccccc3)[c]c2o1 + [H] (hydrogen atom) | 115.4 |
| C-H | O=C(O)c1cc2[c]cc(-c3ccccc3)cc2o1 + [H] (hydrogen atom) | 113.7 |
| C-H | O=C(O)c1cc2c[c]c(-c3ccccc3)cc2o1 + [H] (hydrogen atom) | 113.1 |
| C-H | O=C(O)c1cc2ccc(-c3cc[c]cc3)cc2o1 + [H] (hydrogen atom) | 113.0 |
| C-H | O=C(O)c1cc2ccc(-c3c[c]ccc3)cc2o1 + [H] (hydrogen atom) | 112.7 |
| C-H | O=C(O)c1cc2ccc(-c3[c]cccc3)cc2o1 + [H] (hydrogen atom) | 112.5 |
| C-C | O=[C]O + [c]1cc2ccc(-c3ccccc3)cc2o1 | 111.8 |
| O-H | [O]C(=O)c1cc2ccc(-c3ccccc3)cc2o1 + [H] (hydrogen atom) | 110.4 |
| C-O | O=[C]c1cc2ccc(-c3ccccc3)cc2o1 + [OH] (hydroxyl radical) | 108.6 |

O=C(O)c1cc2ccc(C(F)(F)F)cc2o1

| bond | radicals formed | bond dissociation enthalpy (kcal/mol) |
| --- | --- | --- |
| C-H | O=C(O)c1[c]c2ccc(C(F)(F)F)cc2o1 + [H] (hydrogen atom) | 121.3 |
| C-F | O=C(O)c1cc2ccc([C](F)F)cc2o1 + [F] (fluorine atom) | 117.7 |
| C-H | O=C(O)c1cc2ccc(C(F)(F)F)[c]c2o1 + [H] (hydrogen atom) | 117.0 |
| C-H | O=C(O)c1cc2c[c]c(C(F)(F)F)cc2o1 + [H] (hydrogen atom) | 114.7 |
| C-H | O=C(O)c1cc2[c]cc(C(F)(F)F)cc2o1 + [H] (hydrogen atom) | 114.4 |
| C-C | O=[C]O + FC(F)(F)c1ccc2c[c]oc2c1 | 111.3 |
| O-H | [O]C(=O)c1cc2ccc(C(F)(F)F)cc2o1 + [H] (hydrogen atom) | 111.0 |
| C-C | O=C(O)c1cc2cc[c]cc2o1 + F[C](F)F | 110.2 |
| C-O | O=[C]c1cc2ccc(C(F)(F)F)cc2o1 + [OH] (hydroxyl radical) | 109.0 |

O=C(O)c1cc2ccc(Cl)cc2o1

| bond | radicals formed | bond dissociation enthalpy (kcal/mol) |
| --- | --- | --- |
| C-H | O=C(O)c1[c]c2ccc(Cl)cc2o1 + [H] (hydrogen atom) | 121.2 |
| C-H | O=C(O)c1cc2ccc(Cl)[c]c2o1 + [H] (hydrogen atom) | 117.2 |
| C-H | O=C(O)c1cc2c[c]c(Cl)cc2o1 + [H] (hydrogen atom) | 115.1 |
| C-H | O=C(O)c1cc2[c]cc(Cl)cc2o1 + [H] (hydrogen atom) | 114.1 |
| C-C | O=[C]O + Clc1ccc2c[c]oc2c1 | 111.7 |
| O-H | [O]C(=O)c1cc2ccc(Cl)cc2o1 + [H] (hydrogen atom) | 110.9 |
| C-O | O=[C]c1cc2ccc(Cl)cc2o1 + [OH] (hydroxyl radical) | 108.8 |
| C-Cl | O=C(O)c1cc2cc[c]cc2o1 + [Cl] (chlorine atom) | 96.5 |

O=C(O)c1cc2ccc(O)cc2o1

| bond | radicals formed | bond dissociation enthalpy (kcal/mol) |
| --- | --- | --- |
| C-H | O=C(O)c1[c]c2ccc(O)cc2o1 + [H] (hydrogen atom) | 120.9 |
| C-H | O=C(O)c1cc2ccc(O)[c]c2o1 + [H] (hydrogen atom) | 116.3 |
| C-H | O=C(O)c1cc2c[c]c(O)cc2o1 + [H] (hydrogen atom) | 114.0 |
| C-H | O=C(O)c1cc2[c]cc(O)cc2o1 + [H] (hydrogen atom) | 113.9 |
| C-C | O=[C]O + Oc1ccc2c[c]oc2c1 | 112.5 |
| C-O | O=C(O)c1cc2cc[c]cc2o1 + [OH] (hydroxyl radical) | 111.5 |
| O-H | [O]C(=O)c1cc2ccc(O)cc2o1 + [H] (hydrogen atom) | 110.5 |
| C-O | O=[C]c1cc2ccc(O)cc2o1 + [OH] (hydroxyl radical) | 108.4 |
| O-H | [O]c1ccc2cc(C(=O)O)oc2c1 + [H] (hydrogen atom) | 85.1 |

O=C(O)c1cc2ccc(S)cc2o1

| bond | radicals formed | bond dissociation enthalpy (kcal/mol) |
| --- | --- | --- |
| C-H | O=C(O)c1[c]c2ccc(S)cc2o1 + [H] (hydrogen atom) | 121.0 |
| C-H | O=C(O)c1cc2ccc(S)[c]c2o1 + [H] (hydrogen atom) | 115.5 |
| C-H | O=C(O)c1cc2[c]cc(S)cc2o1 + [H] (hydrogen atom) | 113.8 |
| C-H | O=C(O)c1cc2c[c]c(S)cc2o1 + [H] (hydrogen atom) | 113.5 |
| C-C | O=[C]O + Sc1ccc2c[c]oc2c1 | 112.1 |
| O-H | [O]C(=O)c1cc2ccc(S)cc2o1 + [H] (hydrogen atom) | 110.6 |
| C-O | O=[C]c1cc2ccc(S)cc2o1 + [OH] (hydroxyl radical) | 108.6 |
| C-S | O=C(O)c1cc2cc[c]cc2o1 + [SH] (sulfanyl radical) | 87.8 |
| S-H | O=C(O)c1cc2ccc([S])cc2o1 + [H] (hydrogen atom) | 79.7 |

O=C(O)c1cc2ccc([N+](=O)[O-])cc2o1

| bond | radicals formed | bond dissociation enthalpy (kcal/mol) |
| --- | --- | --- |
| C-H | O=C(O)c1[c]c2ccc([N+](=O)[O-])cc2o1 + [H] (hydrogen atom) | 121.6 |
| C-H | O=C(O)c1cc2ccc([N+](=O)[O-])[c]c2o1 + [H] (hydrogen atom) | 118.3 |
| C-H | O=C(O)c1cc2c[c]c([N+](=O)[O-])cc2o1 + [H] (hydrogen atom) | 116.1 |
| C-H | O=C(O)c1cc2[c]cc([N+](=O)[O-])cc2o1 + [H] (hydrogen atom) | 114.6 |
| O-H | [O]C(=O)c1cc2ccc([N+](=O)[O-])cc2o1 + [H] (hydrogen atom) | 111.5 |
| C-C | O=[C]O + O=[N+]([O-])c1ccc2c[c]oc2c1 | 111.0 |
| C-O | O=[C]c1cc2ccc([N+](=O)[O-])cc2o1 + [OH] (hydroxyl radical) | 109.4 |
| C-N | O=C(O)c1cc2cc[c]cc2o1 + O=[N+][O-] | 73.0 |